Calculated electron affinities of radicals (isolated molecules, 298.15 K, ±2 kJ/mol)

radical: anion, electron affinity (kJ/mol)
[NH]CC1C=CCCC1: [NH-]CC1C=CCCC1, 79.7
[NH]C1CCC=CC1Cl: [NH-]C1CCC=CC1Cl, 120.6
NC(=O)[C]1CC=CCC1: NC(=O)[C-]1CC=CCC1, 130.7
NC(=O)[C]1C=CCCC1: NC(=O)[C-]1C=CCCC1, 136.1
N#C[CH]C1C=CCCC1: N#C[CH-]C1C=CCCC1, 148.6
[NH]C(=O)C1CC=CCC1: [NH-]C(=O)C1CC=CCC1, 280.4
[NH]C(=O)C1C=CCCC1: [NH-]C(=O)C1C=CCCC1, 282.4